## Isomers (calculated, gas phase, 298.15 K, ±0.2 kcal/mol)

### C6H6N2O

isomer,ΔH relative to the lowest isomer listed (kcal/mol)
NC(=O)c1cccnc1 (3-carbamoylpyridine),0.0
C=Cc1nccc(O)n1,14.5
c1ncc2c(n1)OCC2,17.5
C=Cc1c[nH]c(C=O)n1,23.5
N#C/C=C/C=N/[C@H]1CO1,67.4
CC#CCC(=O)C=[N+]=[N-],80.2

### C10H10FN

isomer,ΔH relative to the lowest isomer listed (kcal/mol)
C=C/C=N/Cc1ccc(F)cc1,0.0
C=C/C=N\Cc1ccc(F)cc1,3.5

### C9H11ClO2

isomer,ΔH relative to the lowest isomer listed (kcal/mol)
C[C@H](O)[C@@H](O)c1ccc(Cl)cc1,0.0
C[C@H](O)[C@H](O)c1ccc(Cl)cc1,0.8